Conformers, computed (gas phase, atoms numbered as in the SMILES, hydrogens last, ±0.1 kcal/mol)

CS(=O)(=O)/N=C\C=C/C(N)=O:

| conformer | shape | ΔE (kcal/mol) |
| --- | --- | --- |
| 1 | C1-S2-N5-C6 180°; N5-C6-C7-C8 179°; C7-C8-C9-N10 -180°; C8-C9-N10-H18 -1° | 0.00 |
| 2 | C1-S2-N5-C6 -173°; N5-C6-C7-C8 -113°; C7-C8-C9-N10 43°; C8-C9-N10-H18 22°; hydrogen bond N10-H···O4 2.09 Å | 1.69 |
| 3 | C1-S2-N5-C6 -178°; N5-C6-C7-C8 168°; C7-C8-C9-N10 -52°; C8-C9-N10-H18 -171° | 1.91 |

CS(=O)(=O)/N=C\C=C\C(N)=O:

| conformer | shape | ΔE (kcal/mol) |
| --- | --- | --- |
| 1 | C1-S2-N5-C6 -178°; N5-C6-C7-C8 175°; C7-C8-C9-N10 22°; C8-C9-N10-H18 176° | 0.00 |
| 2 | C1-S2-N5-C6 180°; N5-C6-C7-C8 180°; C7-C8-C9-N10 180°; C8-C9-N10-H18 179° | 0.88 |
| 3 | C1-S2-N5-C6 -166°; N5-C6-C7-C8 -35°; C7-C8-C9-N10 -175°; C8-C9-N10-H18 173° | 2.36 |

ClCc1ccc(Cc2ccccc2)o1:

| conformer | shape | ΔE (kcal/mol) |
| --- | --- | --- |
| 1 | Cl1-C2-C3-C4 -102°; C5-C6-C7-C8 1°; C6-C7-C8-C9 -89° | 0.00 |
| 2 | Cl1-C2-C3-C4 -106°; C5-C6-C7-C8 5°; C6-C7-C8-C9 79° | 0.05 |
| 3 | Cl1-C2-C3-C4 -103°; C5-C6-C7-C8 -109°; C6-C7-C8-C9 -77° | 0.55 |
| 4 | Cl1-C2-C3-C4 -107°; C5-C6-C7-C8 100°; C6-C7-C8-C9 63° | 0.64 |
| 5 | Cl1-C2-C3-C4 -47°; C5-C6-C7-C8 111°; C6-C7-C8-C9 -60° | 2.25 |